## Reaction thermochemistry, calculated (isolated molecules, 298.15 K, from a machine-learned potential, ±0.6 kcal/mol)

reaction	type	ΔH (kcal/mol)	ΔG (kcal/mol)
C=CCNC(=O)NCS + water, O → C=CCNC(=O)O + NCS	hydrolysis of the C(=O)-N bond	3.7	1.7
C=CC=C=CCF + ethylene, C=C → FCC=C1C=CCCC1	Diels-Alder reaction with ethylene	-56.0	-41.6
CC(=O)C(=O)CCCO + chlorine, ClCl → CC(=O)C(=O)CC(Cl)CO + hydrogen chloride, Cl	chlorination of a saturated carbon	-30.4	-29.8
CN(CBr)C(=O)CN + chlorine, ClCl → NCC(=O)N(CCl)CBr + hydrogen chloride, Cl	chlorination of a saturated carbon	-28.6	-27.7
CN(C)CC(N)O + chlorine, ClCl → CN(CCl)CC(N)O + hydrogen chloride, Cl	chlorination of a saturated carbon	-33.4	-33.1
CCOC1(F)CCC1 + methane, C → ethane, CC + COC1(F)CCC1	exchange of groups with methane	5.8	5.0